# Isomers, calculated (isolated molecules, 298.15 K)

## C4H7ClN2O2 (±0.4 kcal/mol)

isomer,enthalpy above the lowest of these (kcal/mol)
N[C@@H](Cl)C(=O)NCC=O,0.0
N[C@@H](C=O)C(=O)NCCl,0.1
O=[N+]([O-])[C@@H]1CCN(Cl)C1,90.9

## C7H9NO2 (±0.2 kcal/mol)

isomer,enthalpy above the lowest of these (kcal/mol)
C=C/C=N/C(=O)CC(C)=O,0.0
C=C/C=N\C(=O)CC(C)=O,1.5

## C6H7NO (±0.18 kcal/mol)

isomer,enthalpy above the lowest of these (kcal/mol)
C#CC/C=N/CC=O,0.0
C#CC/C=N\CC=O,2.7

## C12H12O2 (±0.2 kcal/mol)

isomer,enthalpy above the lowest of these (kcal/mol)
Cc1ccc(/C=C/C(=O)CC=O)cc1,0.0
Cc1ccc(/C=C\C(=O)CC=O)cc1,4.4